Enthalpies of isomers (computed, gas phase, 298.15 K, ±1.2 kJ/mol):

C12H17ClN2O3S

| isomer | ΔH relative to the lowest isomer listed (kJ/mol) |
| --- | --- |
| CCO[C@H]1CC[C@](C#C[C@]2(Cl)C[C@@H]2SC)([N+](=O)[O-])N1 | 8 |
| CCO[C@H]1CC[C@@](C#C[C@]2(Cl)C[C@H]2SC)([N+](=O)[O-])N1 | 8 |
| CCO[C@H]1CC[C@](C#C[C@@]2(Cl)C[C@@H]2SC)([N+](=O)[O-])N1 | 7 |
| CCO[C@H]1CC[C@](C#C[C@@]2(Cl)C[C@H]2SC)([N+](=O)[O-])N1 | 0 |

C9H13NO2

| isomer | ΔH relative to the lowest isomer listed (kJ/mol) |
| --- | --- |
| C=CCCC(=O)O/N=C/C1CC1 | 1 |
| C=CCCC(=O)O/N=C\C1CC1 | 0 |

C11H25N3O4S2

| isomer | ΔH relative to the lowest isomer listed (kJ/mol) |
| --- | --- |
| CO[C@H]1[C@H](N(C)CCO)[C@H](NCN)SC[C@H]1S(C)(=O)=O | 6 |
| CO[C@H]1[C@H](N(C)CCO)[C@@H](NCN)SC[C@H]1S(C)(=O)=O | 1 |
| CO[C@H]1[C@H](N(C)CCO)[C@@H](NCN)SC[C@@H]1S(C)(=O)=O | 1 |
| CO[C@H]1[C@H](N(C)CCO)[C@H](NCN)SC[C@@H]1S(C)(=O)=O | 0 |

C13H13NO4

| isomer | ΔH relative to the lowest isomer listed (kJ/mol) |
| --- | --- |
| C=C(C)[C@H]1C(=O)OC[C@H]1c1ccc([N+](=O)[O-])cc1 | 5 |
| C=C(C)[C@H]1C(=O)OC[C@@H]1c1ccc([N+](=O)[O-])cc1 | 0 |